**Conformers, computed (isolated molecules, atoms numbered as in the SMILES, hydrogens last, from a machine-learned potential, ±0.1 kcal/mol)**

CSc1cc2ccc(OC(C)=O)cc2o1:

conformer: shape | energy above the lowest (kcal/mol)
- 1: C1-S2-C3-C4 126°; C7-C8-O9-C10 -68°; C8-O9-C10-C11 179° | 0.00
- 2: C1-S2-C3-C4 125°; C7-C8-O9-C10 -94°; C8-O9-C10-C11 179° | 0.05
- 3: C1-S2-C3-C4 -1°; C7-C8-O9-C10 69°; C8-O9-C10-C11 -180° | 0.38
- 4: C1-S2-C3-C4 179°; C7-C8-O9-C10 -76°; C8-O9-C10-C11 179° | 1.41

COCNC[N+](=O)[O-]:

- 1: C1-O2-C3-N4 -79°; O2-C3-N4-C5 -58°; C3-N4-C5-N6 77°; N4-C5-N6-O7 37° | 0.00
- 2: C1-O2-C3-N4 70°; O2-C3-N4-C5 73°; C3-N4-C5-N6 71°; N4-C5-N6-O7 -166° | 0.93
- 3: C1-O2-C3-N4 68°; O2-C3-N4-C5 -148°; C3-N4-C5-N6 -66°; N4-C5-N6-O7 170° | 1.70
- 4: C1-O2-C3-N4 -172°; O2-C3-N4-C5 72°; C3-N4-C5-N6 70°; N4-C5-N6-O7 -164° | 2.60
- 5: C1-O2-C3-N4 178°; O2-C3-N4-C5 -60°; C3-N4-C5-N6 -163°; N4-C5-N6-O7 -41° | 4.03

c1ccc2c(c1)NC[C@H]2CC1CC[C@H]2CC[C@@H]2CC1:

- 1: C8-C9-C10-C11 52°; C9-C10-C11-C12 -157° | 0.00
- 2: C8-C9-C10-C11 176°; C9-C10-C11-C12 67° | 1.04
- 3: C8-C9-C10-C11 -58°; C9-C10-C11-C12 -62° | 1.58
- 4: C8-C9-C10-C11 38°; C9-C10-C11-C12 -175° | 1.60
- 5: C8-C9-C10-C11 53°; C9-C10-C11-C12 141° | 2.16